# Computed enthalpies of homolysis of C#CC1CC1=O (gas phase, 298.15 K, some bonds left out, from a machine-learned potential, ±1.8 kJ/mol)

bond: radicals formed | enthalpy of homolysis (kJ/mol)
- C-H: C#C[C]1CC1=O + [H] | 384
- C-H: [C]#CC1CC1=O + [H] | 548